# Tautomers, computed (gas phase, 298.15 K, ±0.014 to 0.03 eV)

tautomer A: tautomer B, ΔH (A to B) (eV), ΔG (A to B) (eV)
- C=CCNS(=O)(=O)CC(=O)OC: C=CCNS(=O)(=O)C=C(O)OC, 0.791, 0.796
- CN(C)C=C(O)CC(C)(C)C: CN(C)CC(O)=CC(C)(C)C, 0.091, 0.105
- CN(C)C=C(O)CC(C)(C)C: CN(C)CC(=O)CC(C)(C)C, -0.222, -0.220
- COc1cccc(C(=O)Cc2ccccc2)c1: COc1cccc(C(O)=Cc2ccccc2)c1, 0.331, 0.329
- O=Cc1cc([N+](=O)[O-])[nH]n1: O=Cc1cc([N+](=O)[O-])n[nH]1, -0.017, -0.024
- O=Cc1cc([N+](=O)[O-])[nH]n1: O=CC1=CC([N+](=O)[O-])N=N1, 1.454, 1.421
- O=Cc1cc([N+](=O)[O-])[nH]n1: O=[N+]([O-])C1=CC(=CO)N=N1, 1.008, 1.009
- O=Cc1cc([N+](=O)[O-])[nH]n1: O=CC1=CC(=[N+]([O-])O)N=N1, 1.099, 1.106
- O=C(O)CC(=O)Br: O=C(O)C=C(O)Br, 0.235, 0.299
- O=C(O)CC(=O)Br: O=C(Br)C=C(O)O, 0.267, 0.325
- C#CCNC(=O)C(N)Br: C#CCNC(O)=C(N)Br, 0.998, 1.024
- C#CCNC(=O)C(N)Br: C#CCNC(O)C(=N)Br, 0.990, 1.012
- C#CCNC(=O)C(N)Br: C#CCN=C(O)C(N)Br, 0.603, 0.627